# Reaction energies (computed, isolated molecules, 298.15 K, ±3 kJ/mol)

reaction                                                                                   type                               ΔH (kJ/mol)  ΔG (kJ/mol)
N#CC(O)(C[SiH3])Cc1ccccc1 + O = NC(=O)C(O)(C[SiH3])Cc1ccccc1                               addition of water to the C≡N bond  -95          -47
CC(=O)Nc1cc(C(F)(F)F)on1 + C = CC + O=CNc1cc(C(F)(F)F)on1                                  exchange of groups with methane    40           39
CN(C)C(O)Cc1ccc(C(F)(F)F)cc1 = CN(C)C(=O)Cc1ccc(C(F)(F)F)cc1 + [H][H]                      loss of hydrogen from the alcohol  7            -34
CC(C)(C)ONC1CC(N)C1Oc1cc(C(F)F)cnn1 + ClCl = CC(C)(C)ONC1CC(N)C1Oc1cc(C(F)F)c(Cl)nn1 + Cl  chlorination of the aromatic ring  -120         -116